Electron affinities of radicals (calculated, gas phase, 298.15 K, from a machine-learned potential, ±0.5 kcal/mol)

radical: anion; electron affinity (kcal/mol)
- [CH2]C(=O)NCC#CCC(C)=O: [CH2-]C(=O)NCC#CCC(C)=O; 46.3
- CC(=O)[CH]C#CCNC(C)=O: CC(=O)[CH-]C#CCNC(C)=O; 56.9
- [CH2]C(=O)CC#CCNC(C)=O: [CH2-]C(=O)CC#CCNC(C)=O; 59.1
- CC(=O)CC#CC[N]C(C)=O: CC(=O)CC#CC[N-]C(C)=O; 73.2